Reaction enthalpies from bond strengths (computed, isolated molecules, 298.15 K, bond dissociation enthalpies in kcal/mol, ±0.5 kcal/mol)

OCCC1CCCS1 + N -> NCCO + C1CCSC1: ΔH 9.5 kcal/mol
  broken: C-C in OCCC1CCCS1 81.6, N-H in N 107.2
  formed: C-N in NCCO 88.1, C-H in C1CCSC1 91.2